Computed electron affinities of radicals (gas phase, 298.15 K, ±0.02 eV)

radical              anion                 electron affinity (eV)
[NH]Nc1cccc2ccccc12  [NH-]Nc1cccc2ccccc12  0.902
N[N]c1cccc2ccccc12   N[N-]c1cccc2ccccc12   1.444
C#CCC=C[CH]C(N)=O    C#CCC=C[CH-]C(N)=O    1.804
C#CCC=CCC([NH])=O    C#CCC=CCC([NH-])=O    2.968
[C]#CCC=CCC(N)=O     [C-]#CCC=CCC(N)=O     3.613